## Conformers, computed (gas phase, atoms numbered as in the SMILES, hydrogens last, machine-learned potential, ±0.4 kJ/mol)

### CCO[C@@H](NN)[P@](C)C[C@@H](C)c1cccc(CN)n1

conformer	shape	relative energy (kJ/mol)
1	C1-C2-O3-C4 -87°; C2-O3-C4-N5 149°; O3-C4-N5-N6 -61°; C4-N5-N6-H27 -82°; O3-C4-P7-C8 -73°	0.00
2	C1-C2-O3-C4 88°; C2-O3-C4-N5 91°; O3-C4-N5-N6 -164°; C4-N5-N6-H27 34°; O3-C4-P7-C8 62°	9.44
3	C1-C2-O3-C4 176°; C2-O3-C4-N5 152°; O3-C4-N5-N6 -60°; C4-N5-N6-H27 -82°; O3-C4-P7-C8 -78°	9.50
4	C1-C2-O3-C4 77°; C2-O3-C4-N5 123°; O3-C4-N5-N6 -62°; C4-N5-N6-H27 80°; O3-C4-P7-C8 -71°	13.72
5	C1-C2-O3-C4 84°; C2-O3-C4-N5 -81°; O3-C4-N5-N6 -49°; C4-N5-N6-H27 -89°; O3-C4-P7-C8 -104°	22.56

### CCO[C@@H](NN)[P@](C)C[C@H](C)c1cccc(CN)n1

conformer	shape	relative energy (kJ/mol)
1	C1-C2-O3-C4 -90°; C2-O3-C4-N5 123°; O3-C4-N5-N6 -61°; C4-N5-N6-H27 -152°; O3-C4-P7-C8 62°; hydrogen bond N6-H···N18 2.27 Å; hydrogen bond N18-H···O3 2.28 Å	0.00
2	C1-C2-O3-C4 178°; C2-O3-C4-N5 155°; O3-C4-N5-N6 -58°; C4-N5-N6-H27 32°; O3-C4-P7-C8 -77°	13.65
3	C1-C2-O3-C4 176°; C2-O3-C4-N5 154°; O3-C4-N5-N6 -60°; C4-N5-N6-H27 -84°; O3-C4-P7-C8 -83°	17.31
4	C1-C2-O3-C4 -109°; C2-O3-C4-N5 118°; O3-C4-N5-N6 -56°; C4-N5-N6-H27 -151°; O3-C4-P7-C8 68°	18.20
5	C1-C2-O3-C4 -179°; C2-O3-C4-N5 86°; O3-C4-N5-N6 -160°; C4-N5-N6-H27 -82°; O3-C4-P7-C8 60°	25.11

### S[C@@]12CCCC[C@H]1C[C@@H](Br)CCC2

conformer	shape	relative energy (kJ/mol)
1	H14-S1-C2-C3 155°; S1 on C2 axial; C13 on C2 equatorial; C8 on C7 equatorial	0.00
2	H14-S1-C2-C3 -170°	28.23
3	H14-S1-C2-C3 60°	31.45
4	H14-S1-C2-C3 176°	31.67